**Conformers of Br[C@@H]1CC[C@H]1C1CC1, calculated (gas phase, atoms numbered as in the SMILES, hydrogens last, ±0.004 eV)**

conformer  shape              relative energy (eV)
1          C4-C5-C6-C7 -165°  0.000
2          C4-C5-C6-C7 68°    0.026
3          C4-C5-C6-C7 -166°  0.104
4          C4-C5-C6-C7 77°    0.143